Computed conformers (gas phase, atoms numbered as in the SMILES, hydrogens last, ±0.1 kcal/mol)

**N#CC1=CCC[C@H]1Cc1ccccc1**

{"conformer": "1", "shape": "C6-C7-C8-C9 52°; C7-C8-C9-C10 -94°", "energy_above_the_lowest_kcal_per_mol": 0.00}
{"conformer": "2", "shape": "C6-C7-C8-C9 -65°; C7-C8-C9-C10 -76°", "energy_above_the_lowest_kcal_per_mol": 0.83}
{"conformer": "3", "shape": "C6-C7-C8-C9 55°; C7-C8-C9-C10 85°", "energy_above_the_lowest_kcal_per_mol": 0.91}
{"conformer": "4", "shape": "C6-C7-C8-C9 173°; C7-C8-C9-C10 -103°", "energy_above_the_lowest_kcal_per_mol": 1.96}

**N#CC1=CCC[C@H]1Oc1ccccc1**

{"conformer": "1", "shape": "C6-C7-O8-C9 -81°; C7-O8-C9-C10 -176°", "energy_above_the_lowest_kcal_per_mol": 0.00}
{"conformer": "2", "shape": "C6-C7-O8-C9 -79°; C7-O8-C9-C10 -175°", "energy_above_the_lowest_kcal_per_mol": 0.64}
{"conformer": "3", "shape": "C6-C7-O8-C9 53°; C7-O8-C9-C10 86°", "energy_above_the_lowest_kcal_per_mol": 1.71}

**N#CC1=CCC[C@H]1c1ccc(C(F)(F)F)cc1**

{"conformer": "1", "shape": "C6-C7-C8-C9 -112°; C10-C11-C12-F13 -153°", "energy_above_the_lowest_kcal_per_mol": 0.00}
{"conformer": "2", "shape": "C6-C7-C8-C9 45°; C10-C11-C12-F13 -87°", "energy_above_the_lowest_kcal_per_mol": 0.51}

**N#CC1=CCC[C@H]1c1ccc(Cl)cc1**

{"conformer": "1", "shape": "C6-C7-C8-C9 69°", "energy_above_the_lowest_kcal_per_mol": 0.00}
{"conformer": "2", "shape": "C6-C7-C8-C9 47°", "energy_above_the_lowest_kcal_per_mol": 0.51}

**N#C[C@H]1C=CCC1**

{"conformer": "1", "shape": "differs in other angles", "energy_above_the_lowest_kcal_per_mol": 0.00}
{"conformer": "2", "shape": "differs in other angles", "energy_above_the_lowest_kcal_per_mol": 0.13}

**N#C[C@H]1CCC=C1C=O**

{"conformer": "1", "shape": "C6-C7-C8-O9 -180°", "energy_above_the_lowest_kcal_per_mol": 0.00}
{"conformer": "2", "shape": "C6-C7-C8-O9 0°", "energy_above_the_lowest_kcal_per_mol": 2.52}